# Acidities, computed (isolated molecules, 298.15 K, ±0.02 eV)

## NC(C(=O)NCBr)c1ccccc1

ion formed                atom  deprotonation enthalpy (eV)
N[C-](C(=O)NCBr)c1ccccc1  C     14.984

## NC(=O)c1cccc2ccc(C(F)(F)F)cc12

ion formed                          atom  deprotonation enthalpy (eV)
[NH-]C(=O)c1cccc2ccc(C(F)(F)F)cc12  N     15.058

## CCc1cc(C(=O)O)on1

ion formed            atom  deprotonation enthalpy (eV)
CCc1cc(C(=O)[O-])on1  O     14.405

## O=C(CCl)Nc1cccc(C2CC2)c1

ion formed                    atom  deprotonation enthalpy (eV)
O=C(CCl)[N-]c1cccc(C2CC2)c1   N     14.923
O=C([CH-]Cl)Nc1cccc(C2CC2)c1  C     15.553

## C=CNCC(=O)O

ion formed       atom  deprotonation enthalpy (eV)
C=CNCC(=O)[O-]   O     14.546
C=C[N-]CC(=O)O   N     15.242
C=CN[CH-]C(=O)O  C     15.720

## OCOO

ion formed  atom  deprotonation enthalpy (eV)
[O-]COO     O     15.400
[O-]OCO     O     15.559

## CC(=O)CCC(=O)c1ccc(Cl)cc1

ion formed                      atom  deprotonation enthalpy (eV)
CC(=O)C[CH-]C(=O)c1ccc(Cl)cc1   C     15.074
CC(=O)[CH-]CC(=O)c1ccc(Cl)cc1   C     15.162
[CH2-]C(=O)CCC(=O)c1ccc(Cl)cc1  C     15.448

## COC(N)CCN

ion formed     atom  deprotonation enthalpy (eV)
COC([NH-])CCN  N     16.430
COC(N)CC[NH-]  N     17.018